Isomers, computed (isolated molecules, 298.15 K):

**C10H13N3 (±0.01 eV)**

| isomer | relative enthalpy (eV) |
| --- | --- |
| NN[C@@H]1CN1/C=C\c1ccccc1 | 0.000 |
| NN[C@@H]1CN1/C=C/c1ccccc1 | 0.042 |

**C4H7FOS (±0.014 eV)**

| isomer | relative enthalpy (eV) |
| --- | --- |
| CC(=O)C[C@@H](F)S | 0.000 |
| O[C@@H](/C=C\S)CF | 0.722 |
| CS[C@@H](C=O)CF | 0.445 |

**C12H9N5 (±0.03 eV)**

| isomer | relative enthalpy (eV) |
| --- | --- |
| c1cnnc(Cc2ccc3ncncc3n2)c1 | 0.024 |
| c1cnnc(Cc2ncc3cccnc3n2)c1 | 0.049 |
| c1nncc(Cc2ccc3nccnc3c2)n1 | 0.259 |
| C(=N\c1ccc2ccccc2c1)/c1nn[nH]n1 | 0.444 |
| C(=N\c1cccc2cnccc12)/n1cnnc1 | 0.000 |

**C10H10F3NOSi (±0.03 eV)**

| isomer | relative enthalpy (eV) |
| --- | --- |
| O=C(Cc1ccc(C(F)(F)F)cc1)/N=C\[SiH3] | 0.455 |
| O=C1N[C@@H](c2ccc(C(F)(F)F)cc2)[C@@H]1[SiH3] | 0.021 |
| O=C(C[SiH3])/N=C/c1ccc(C(F)(F)F)cc1 | 0.000 |
| N#C[C@@](O)([SiH3])Cc1ccc(C(F)(F)F)cc1 | 0.339 |

**C20H37N3 (±0.014 eV)**

| isomer | relative enthalpy (eV) |
| --- | --- |
| CN([C@@H]1CC[C@@H]2CNCC[C@H]2C1)[C@@H]1CCCC[C@@H]2CCNC[C@@H]21 | 0.297 |
| CN([C@@H]1CC[C@@H]2CNCC[C@H]2C1)[C@H]1CCCC[C@@H]2CCNC[C@@H]21 | 0.000 |
| CN([C@@H]1CC[C@@H]2CNCC[C@H]2C1)[C@H]1CCCC[C@@H]2CCNC[C@H]21 | 0.352 |
| CN([C@@H]1CC[C@@H]2CNCC[C@@H]2C1)[C@H]1CCCC[C@H]2CCNC[C@H]21 | 0.463 |

**C3H10N2O (±0.013 eV)**

| isomer | relative enthalpy (eV) |
| --- | --- |
| COCNCN | 0.257 |
| NCCOCN | 0.000 |

**C8H12O4S (±0.01 eV)**

| isomer | relative enthalpy (eV) |
| --- | --- |
| C=C(CO/C=C/S(C)(=O)=O)[C@@H]1CO1 | 0.000 |
| C=C(CO/C=C\S(C)(=O)=O)[C@@H]1CO1 | 0.147 |

**C7H9N (±0.016 eV)**

| isomer | relative enthalpy (eV) |
| --- | --- |
| C#C[C@@H](C)CCC#N | 0.000 |
| C#CCC(=N)C(=C)C | 0.627 |
| C=C/C=C/C=N/C=C | 0.123 |
| CC#CC=C=CCN | 1.534 |